**Tautomers, computed (isolated molecules, 298.15 K, from a machine-learned potential, ±0.3 kcal/mol)**

{"tautomer_a": "OC1=NC([SiH3])C1", "tautomer_b": "O=C1CC([SiH3])N1", "delta_h_a_to_b_kcal_per_mol": -14.2, "delta_g_a_to_b_kcal_per_mol": -14.7, "b_at_equilibrium": ">99"}
{"tautomer_a": "OC1=CC([SiH3])N1", "tautomer_b": "O=C1CC([SiH3])N1", "delta_h_a_to_b_kcal_per_mol": -29.7, "delta_g_a_to_b_kcal_per_mol": -30.2, "b_at_equilibrium": ">99"}
{"tautomer_a": "OC1=NCC1", "tautomer_b": "O=C1CCN1", "delta_h_a_to_b_kcal_per_mol": -15.6, "delta_g_a_to_b_kcal_per_mol": -16.2, "b_at_equilibrium": ">99"}
{"tautomer_a": "OC1=CCN1", "tautomer_b": "O=C1CCN1", "delta_h_a_to_b_kcal_per_mol": -32.0, "delta_g_a_to_b_kcal_per_mol": -32.4, "b_at_equilibrium": ">99"}
{"tautomer_a": "OCC1C(O)=NC1Br", "tautomer_b": "O=C1NC(Br)C1CO", "delta_h_a_to_b_kcal_per_mol": -16.4, "delta_g_a_to_b_kcal_per_mol": -17.2, "b_at_equilibrium": ">99"}
{"tautomer_a": "OCC1=C(O)NC1Br", "tautomer_b": "O=C1NC(Br)C1CO", "delta_h_a_to_b_kcal_per_mol": -30.3, "delta_g_a_to_b_kcal_per_mol": -30.0, "b_at_equilibrium": ">99"}